**Computed torsional profiles of C/[N+]([O-])=C/[N+](=O)[O-] (gas phase, the rest relaxed at each angle, atoms numbered as in the SMILES, hydrogens last, from a machine-learned potential, ±0.1 kcal/mol)**

{"n2_c4_n5_o6_angle_degrees": 0, "energy_kcal_per_mol": 0.0}
{"n2_c4_n5_o6_angle_degrees": 60, "energy_kcal_per_mol": 1.2}
{"n2_c4_n5_o6_angle_degrees": 120, "energy_kcal_per_mol": 1.3}
{"n2_c4_n5_o6_angle_degrees": 180, "energy_kcal_per_mol": 0.0}
{"n2_c4_n5_o6_angle_degrees": 240, "energy_kcal_per_mol": 1.3}
{"n2_c4_n5_o6_angle_degrees": 300, "energy_kcal_per_mol": 1.2}